Conformers (computed, gas phase, atoms numbered as in the SMILES, hydrogens last, ±0.4 kJ/mol)

NCc1cncc(NC[C@@H]2CCNCO2)c1:

conformer  shape                                                                                                               relative energy (kJ/mol)
1          H17-N1-C2-C3 -64°; N1-C2-C3-C4 133°; C6-C7-N8-C9 -162°; C7-N8-C9-C10 175°; N8-C9-C10-C11 64°; C9 on C10 equatorial  0.00
2          H17-N1-C2-C3 -176°; N1-C2-C3-C4 -141°; C6-C7-N8-C9 30°; C7-N8-C9-C10 65°; N8-C9-C10-C11 180°; C9 on C10 equatorial  1.21
3          H17-N1-C2-C3 -66°; N1-C2-C3-C4 132°; C6-C7-N8-C9 159°; C7-N8-C9-C10 109°; N8-C9-C10-C11 -67°; C9 on C10 equatorial  7.89
4          H17-N1-C2-C3 58°; N1-C2-C3-C4 -93°; C6-C7-N8-C9 16°; C7-N8-C9-C10 -89°; N8-C9-C10-C11 -66°; C9 on C10 equatorial    9.38
5          H17-N1-C2-C3 58°; N1-C2-C3-C4 92°; C6-C7-N8-C9 -164°; C7-N8-C9-C10 180°; N8-C9-C10-C11 -65°; C9 on C10 equatorial   10.87

NCc1cncc(O[C@@]2(C=O)CCc3cnnnc3SC2)c1:

conformer  shape                                                                                          relative energy (kJ/mol)
1          H23-N1-C2-C3 -70°; N1-C2-C3-C4 149°; C6-C7-O8-C9 -107°; C7-O8-C9-C10 -79°; O8-C9-C10-O11 137°  0.00
2          H23-N1-C2-C3 59°; N1-C2-C3-C4 1°; C6-C7-O8-C9 171°; C7-O8-C9-C10 62°; O8-C9-C10-O11 -157°      1.70
3          H23-N1-C2-C3 58°; N1-C2-C3-C4 91°; C6-C7-O8-C9 28°; C7-O8-C9-C10 -72°; O8-C9-C10-O11 156°      3.06
4          H23-N1-C2-C3 57°; N1-C2-C3-C4 -98°; C6-C7-O8-C9 25°; C7-O8-C9-C10 -74°; O8-C9-C10-O11 150°     3.36
5          H23-N1-C2-C3 171°; N1-C2-C3-C4 143°; C6-C7-O8-C9 97°; C7-O8-C9-C10 -176°; O8-C9-C10-O11 114°   6.15